**Vibrations (computed, isolated molecules, harmonic)**

S[C@@H]1C[C@@H]2CCNC[C@@H]2C1, C8H15NS

Frequencies (harmonic, cm-1): 47, 138, 186, 238, 283, 291, 326, 343, 393, 408, 495, 546, 634, 659, 731, 786, 828, 856, 868, 908, 915, 940, 958, 966, 1020, 1040, 1045, 1083, 1098, 1108, 1137, 1180, 1183, 1194, 1225, 1252, 1269, 1272, 1302, 1315, 1327, 1334, 1346, 1353, 1364, 1398, 1407, 1429, 1485, 1487, 1492, 1502, 1510, 1511, 2695, 2924, 2932, 3021, 3034, 3042, 3047, 3057, 3068, 3083, 3085, 3092, 3098, 3112, 3544
Zero-point energy: 588 kJ/mol
Entropy at 298.15 K (vibrations below 60 cm^-1 counted as 60): 395.2 J/(mol K)
Rotational constants (GHz): 2.050, 0.771, 0.747

CC(C)(C)[C@H]1CC[C@H]1S, C8H16S

Frequencies (harmonic, cm-1): 50, 133, 151, 212, 228, 247, 252, 276, 284, 318, 349, 362, 390, 461, 546, 610, 690, 739, 828, 860, 933, 948, 950, 957, 960, 973, 993, 1024, 1057, 1077, 1095, 1116, 1194, 1227, 1245, 1259, 1267, 1274, 1275, 1312, 1318, 1390, 1399, 1405, 1432, 1481, 1488, 1490, 1492, 1502, 1512, 1516, 1524, 2693, 3007, 3020, 3023, 3037, 3060, 3073, 3095, 3097, 3099, 3100, 3104, 3106, 3123, 3134, 3136
Zero-point energy: 586 kJ/mol
Entropy at 298.15 K (vibrations below 60 cm^-1 counted as 60): 417.2 J/(mol K)
Rotational constants (GHz): 1.916, 1.094, 0.886

C=C[C@H]1N[C@H](NO)C[C@@H]1N, C6H13N3O

Frequencies (harmonic, cm-1): 38, 76, 103, 161, 207, 236, 287, 309, 325, 371, 404, 425, 498, 557, 601, 663, 706, 831, 848, 878, 894, 944, 946, 964, 994, 1023, 1025, 1053, 1093, 1127, 1132, 1156, 1187, 1244, 1255, 1268, 1305, 1309, 1333, 1336, 1353, 1388, 1396, 1401, 1445, 1471, 1497, 1504, 1656, 1692, 2954, 2994, 3059, 3095, 3124, 3142, 3155, 3237, 3460, 3489, 3552, 3574, 3842
Zero-point energy: 530 kJ/mol
Entropy at 298.15 K (vibrations below 60 cm^-1 counted as 60): 419.5 J/(mol K)
Rotational constants (GHz): 1.927, 0.944, 0.726

CO/C=C/CNC(C)=O, C6H11NO2

Frequencies (harmonic, cm-1): 23, 46, 66, 72, 163, 206, 262, 270, 330, 347, 413, 453, 505, 612, 638, 660, 825, 847, 968, 972, 996, 1026, 1058, 1092, 1144, 1184, 1207, 1252, 1271, 1289, 1324, 1374, 1399, 1408, 1476, 1478, 1481, 1494, 1503, 1516, 1548, 1708, 1746, 3025, 3058, 3066, 3093, 3122, 3142, 3150, 3163, 3186, 3203, 3648
Zero-point energy: 446 kJ/mol
Entropy at 298.15 K (vibrations below 60 cm^-1 counted as 60): 429.5 J/(mol K)
Rotational constants (GHz): 3.605, 0.647, 0.619

CC(=O)/C=C/[C@H](O)Cl, C5H7ClO2

Frequencies (harmonic, cm-1): 43, 84, 136, 149, 151, 262, 342, 346, 383, 445, 524, 558, 592, 715, 833, 866, 1002, 1003, 1050, 1088, 1133, 1212, 1282, 1291, 1311, 1320, 1400, 1441, 1479, 1488, 1704, 1744, 3050, 3096, 3122, 3169, 3175, 3191, 3827
Zero-point energy: 299 kJ/mol
Entropy at 298.15 K (vibrations below 60 cm^-1 counted as 60): 399.3 J/(mol K)
Rotational constants (GHz): 3.493, 0.700, 0.676

CC(=O)/C=C\[C@H](O)Cl, C5H7ClO2

Frequencies (harmonic, cm-1): 29, 73, 133, 199, 248, 274, 358, 376, 429, 571, 595, 657, 740, 783, 812, 880, 934, 1000, 1012, 1049, 1183, 1222, 1249, 1294, 1392, 1398, 1451, 1474, 1484, 1532, 1668, 1741, 3046, 3116, 3130, 3161, 3174, 3180, 3458
Zero-point energy: 302 kJ/mol
Entropy at 298.15 K (vibrations below 60 cm^-1 counted as 60): 386.8 J/(mol K)
Rotational constants (GHz): 3.260, 0.957, 0.908